# Conformers of C#C[C@](C)(O)C[C@@]1([C@@](C)(OCO)c2cnccn2)CCCN1, computed (gas phase, atoms numbered as in the SMILES, hydrogens last, machine-learned potential, ±0.1 kcal/mol)

conformer	shape	energy above the lowest (kcal/mol)
1	C2-C3-O5-H27 -81°; C2-C3-C6-C7 61°; C3-C6-C7-C8 153°; C6-C7-C8-C9 -64°; C7-C8-O10-C11 -171°; hydrogen bond O5-H···N22 1.83 Å; hydrogen bond N22-H···N18 2.18 Å	0.00
2	C2-C3-O5-H27 -63°; C2-C3-C6-C7 94°; C3-C6-C7-C8 -63°; C6-C7-C8-C9 -56°; C7-C8-O10-C11 -155°; hydrogen bond O5-H···O10 1.91 Å; hydrogen bond N22-H···N18 2.15 Å	2.16
3	C2-C3-O5-H27 -97°; C2-C3-C6-C7 70°; C3-C6-C7-C8 172°; C6-C7-C8-C9 67°; C7-C8-O10-C11 168°; hydrogen bond O5-H···N22 1.79 Å; hydrogen bond N22-H···N18 2.09 Å	2.22
4	C2-C3-O5-H27 -75°; C2-C3-C6-C7 64°; C3-C6-C7-C8 147°; C6-C7-C8-C9 165°; C7-C8-O10-C11 51°; hydrogen bond O5-H···N22 1.82 Å; hydrogen bond N22-H···O10 2.21 Å	3.72
5	C2-C3-O5-H27 -90°; C2-C3-C6-C7 68°; C3-C6-C7-C8 170°; C6-C7-C8-C9 66°; C7-C8-O10-C11 102°; hydrogen bond O5-H···N22 1.80 Å; hydrogen bond N22-H···N18 2.06 Å	5.48